**Enthalpies of homolysis of CC(=O)ON1C(=O)CC(=O)NC1=O, calculated (gas phase, 298.15 K, machine-learned potential, ±0.6 kcal/mol)**

bond: radicals formed; enthalpy of homolysis (kcal/mol)
- N-O: CC([O])=O + O=C1CC(=O)NC(=O)[N]1; 67.2
- C-O: C[C]=O (acetyl radical) + [O]N1C(=O)CC(=O)NC1=O; 80.5
- C-H: CC(=O)ON1C(=O)[CH]C(=O)NC1=O + [H] (hydrogen atom); 92.3
- C-C: [CH3] (methyl radical) + O=[C]ON1C(=O)CC(=O)NC1=O; 98.8
- C-H: [CH2]C(=O)ON1C(=O)CC(=O)NC1=O + [H] (hydrogen atom); 99.3
- N-H: CC(=O)ON1C(=O)CC(=O)[N]C1=O + [H] (hydrogen atom); 119.7